# Isomers (calculated, gas phase, 298.15 K)

## C7H7N3O2 (±0.2 kcal/mol)

| isomer | enthalpy above the lowest of these (kcal/mol) |
| --- | --- |
| CC(=O)c1nccc(/C=N/O)n1 | 0.0 |
| CC(=O)c1nccc(/C=N\O)n1 | 1.3 |

## C8H10N2 (±0.2 kcal/mol)

| isomer | enthalpy above the lowest of these (kcal/mol) |
| --- | --- |
| C#C[C@H]1CCC[C@H](C#N)N1 | 0.0 |
| C#C[C@H]1CCC[C@@H](C#N)N1 | 1.0 |

## C10H13N3O2S2 (±0.7 kcal/mol)

| isomer | enthalpy above the lowest of these (kcal/mol) |
| --- | --- |
| O=C(CS)Nc1cncc(O[C@H]2CCCS2)n1 | 0.0 |
| O=C(O[C@]12CCSC[C@@H]1CCS2)n1cnnc1 | 6.4 |
| NS(=O)(=O)[C@H]1CC[C@H](/N=C/c2ccccn2)S1 | 14.0 |
| CC(C)c1c[nH]c(S(=O)(=O)Nc2ccsc2)n1 | 14.4 |
| O=C(c1c[nH]nn1)[C@H]1SCO[C@@H]2CCCS[C@H]21 | 32.2 |
| COC(=O)/C=C\[C@H]1c2snnc2S[C@@H]1N(C)C | 46.9 |

## C13H13NO4 (±0.8 kcal/mol)

| isomer | enthalpy above the lowest of these (kcal/mol) |
| --- | --- |
| C=C(C)[C@H]1C(=O)OC[C@@H]1c1ccc([N+](=O)[O-])cc1 | 0.0 |
| O=C1OC[C@H](C2CC2)[C@H]1c1ccc([N+](=O)[O-])cc1 | 7.9 |
| C=CCC(=O)O[C@H](C=C)c1ccc([N+](=O)[O-])cc1 | 18.5 |
| C=CC(C=C)OC(=O)Cc1ccc([N+](=O)[O-])cc1 | 18.6 |
| C=C(CO/C=C\c1ccc([N+](=O)[O-])cc1)[C@H]1CO1 | 58.1 |

## C11H12O2 (±0.6 kcal/mol)

| isomer | enthalpy above the lowest of these (kcal/mol) |
| --- | --- |
| C=Cc1cccc(C(=O)OCC)c1 | 0.0 |
| CC(=O)O[C@H]1C[C@@H]1c1ccccc1 | 10.4 |
| O=C[C@H]1C[C@H](c2ccccc2)CO1 | 14.0 |
| COc1ccc(C=C=CCO)cc1 | 48.2 |

## C13H22S (±0.2 kcal/mol)

| isomer | enthalpy above the lowest of these (kcal/mol) |
| --- | --- |
| C1CC[C@]23CCCC[C@@H]2SCC[C@@H]3C1 | 0.0 |
| C1CC[C@]23CCCC[C@H]2SCC[C@@H]3C1 | 0.9 |
| C1CC[C@]23CCCC[C@H]2SCC[C@H]3C1 | 5.4 |
| C1CC[C@]23CCCC[C@@H]2SCC[C@H]3C1 | 9.4 |